**Calculated heats of reaction (gas phase, 298.15 K, from a machine-learned potential, ±0.5 kcal/mol)**

reaction                                 type                                             ΔH (kcal/mol)  ΔG (kcal/mol)
ON=CC1CCC1 + [H][H] = CCC(C)C=NO         opening of the four-membered ring with hydrogen  -35.8          -28.7
ON=CC1CCC1 + C = C=NO + CC1CCC1          exchange of groups with methane                  6.7            5.1
ON=CC1CCC1 + ClCl = ON=CC1CC(Cl)C1 + Cl  chlorination of a saturated carbon               -30.8          -30.2
ON=CC1CCC1 + [H][H] = ONCC1CCC1          hydrogenation of the C=N bond                    -13.8          -5.1